Proton affinities (calculated, gas phase, 298.15 K, ±0.02 eV):

**OCc1cccc(NCBr)c1**

ion formed: atom, proton affinity (eV)
- OCc1cccc([NH2+]CBr)c1: N, 9.138
- [OH2+]Cc1cccc(NCBr)c1: O, 8.487

**OCc1cccc(NCCc2ccccc2)c1**

- OCc1cccc([NH2+]CCc2ccccc2)c1: N, 9.861
- [OH2+]Cc1cccc(NCCc2ccccc2)c1: O, 9.016

**OCc1cccc(NCCl)c1**

- OCc1cccc([NH2+]CCl)c1: N, 9.160
- [OH2+]Cc1cccc(NCCl)c1: O, 8.417

**OCc1cccc(NCS)c1**

- OCc1cccc([NH2+]CS)c1: N, 9.438
- [OH2+]Cc1cccc(NCS)c1: O, 8.511